Conformers (computed, gas phase, atoms numbered as in the SMILES, hydrogens last, from a machine-learned potential, ±0.4 kJ/mol)

**C(=N/c1ccccc1)/c1cnc2c(c1)CC2**

conformer: shape | energy above the lowest (kJ/mol)
1: C1-N2-C3-C4 68°; N2-C1-C9-C10 -158° | 0.0
2: C1-N2-C3-C4 81°; N2-C1-C9-C10 -171° | 0.2
3: C1-N2-C3-C4 -118°; N2-C1-C9-C10 32° | 5.1
4: C1-N2-C3-C4 -92°; N2-C1-C9-C10 -1° | 6.7

**C(=N\c1ccccc1)/c1cnc2c(c1)CC2**

1: C1-N2-C3-C4 44°; N2-C1-C9-C10 2° | 0.0
2: C1-N2-C3-C4 90°; N2-C1-C9-C10 -179° | 1.1